# Geometry and vibrations, calculated (isolated molecules, Å, at the energy minimum)

## C=C[C@H](N)OC/C=C\c1ccc(C#N)cc1, C13H14N2O

30
C=C[C@H](N)OC/C=C\c1ccc(C#N)cc1 C13H14N2O
C 0.9052 -0.6871 1.5795
H 1.2471 3.2208 2.1578
H -0.8273 2.4440 1.1471
C 1.8137 -1.6665 -0.5593
H -1.0340 -2.4003 -4.1273
C 0.1105 0.0094 -1.3279
H 0.8561 -1.1398 2.5765
C -1.9940 1.1106 2.2759
H 0.7964 -3.0543 -2.6020
C -0.8539 1.7129 1.9490
C -0.9147 0.3813 -2.1842
C 0.4616 1.4200 2.6028
C -1.3340 -0.4920 -3.1890
H -0.0894 -0.7593 1.1313
H 2.0257 2.4376 3.3588
H -1.3867 1.3484 -2.0867
H 0.3048 0.8129 3.5008
H 2.5909 -2.2631 -1.0234
H 0.4564 0.6973 -0.5693
C -2.3926 -0.1081 -4.0770
H -2.9190 1.3339 1.7651
N -3.2482 0.2007 -4.7944
C 1.9182 -1.4103 0.7513
O 1.3009 0.6736 1.7042
N 1.1129 2.6350 2.9717
H 2.7971 -1.7709 1.2703
C -0.7127 -1.7333 -3.3409
C 0.7266 -1.2407 -1.4535
C 0.3130 -2.0941 -2.4824
H -2.0303 0.3813 3.0749

Harmonic vibrations (cm^-1): 20, 32, 47, 65, 94, 112, 134, 164, 197, 232, 268, 288, 317, 355, 378, 389, 413, 417, 432, 512, 547, 556, 600, 606, 654, 707, 726, 744, 777, 833, 852, 862, 879, 899, 951, 980, 983, 997, 1006, 1010, 1017, 1041, 1068, 1077, 1099, 1133, 1196, 1198, 1214, 1228, 1250, 1273, 1286, 1318, 1318, 1345, 1350, 1402, 1414, 1436, 1456, 1478, 1533, 1547, 1599, 1657, 1670, 1694, 1701, 2278, 2997, 3018, 3052, 3141, 3149, 3151, 3178, 3185, 3196, 3208, 3210, 3239, 3511, 3599
Zero-point energy: 640.9 kJ/mol
Entropy at 298.15 K (vibrations below 60 cm^-1 counted as 60): 525.3 J/(mol K)
Rotational constants (GHz): 0.829, 0.287, 0.229

## C=C[C@H](NC(C)=O)OC/C=C/C(=O)OC, C10H15NO4

30
C=C[C@H](NC(C)=O)OC/C=C/C(=O)OC C10H15NO4
C 3.0892 -2.8369 1.8932
C 0.9543 1.9994 -0.1908
O 2.6089 -2.5438 -0.6543
C -1.1340 -0.2644 -1.4178
O 2.6310 -1.5840 1.3760
H 4.0263 -3.1203 1.4218
H -4.0002 0.9885 0.1687
C 2.4228 -1.5782 0.0482
N -1.5497 0.4763 -0.3469
H 3.2262 -2.6789 2.9565
H -1.3410 2.2307 -1.3401
H 1.8669 -0.2176 -1.5387
H -4.6049 2.5271 0.9940
H 0.8550 1.9714 -1.2780
C 1.4831 0.6983 0.3263
O -0.2861 2.3450 0.4190
O -0.7051 0.2450 -2.4374
H -0.2157 -2.1614 -1.2065
C -1.4252 1.9064 -0.2997
H 1.5113 0.5833 1.4029
H -2.4152 3.5622 0.7142
H -1.8102 0.0018 0.5002
C 1.9210 -0.2870 -0.4604
H 1.6460 2.7980 0.0801
H 2.3522 -3.6146 1.7113
H -1.7119 -2.1754 -2.1284
C -2.6014 2.5540 0.3691
H -1.7706 -2.0558 -0.3557
C -1.2271 -1.7583 -1.2499
C -3.7959 1.9892 0.5232

Harmonic vibrations (cm^-1): 22, 36, 41, 76, 91, 97, 104, 115, 136, 152, 161, 192, 205, 231, 304, 319, 333, 383, 409, 463, 481, 510, 547, 587, 614, 643, 677, 710, 731, 856, 886, 928, 953, 988, 992, 1007, 1017, 1022, 1030, 1058, 1066, 1079, 1106, 1145, 1186, 1190, 1220, 1261, 1266, 1312, 1315, 1317, 1331, 1366, 1388, 1409, 1417, 1455, 1479, 1480, 1491, 1496, 1496, 1509, 1536, 1694, 1696, 1752, 1777, 3038, 3052, 3052, 3066, 3093, 3133, 3148, 3152, 3155, 3179, 3180, 3190, 3195, 3248, 3633
Zero-point energy: 645.1 kJ/mol
Entropy at 298.15 K (vibrations below 60 cm^-1 counted as 60): 554.0 J/(mol K)
Rotational constants (GHz): 0.992, 0.323, 0.295

## C=C[C@H](NC(C)=O)OC/C=C\C(=O)OC, C10H15NO4

30
C=C[C@H](NC(C)=O)OC/C=C\C(=O)OC C10H15NO4
C 0.1765 -1.0380 2.0754
H -3.4984 -0.8508 0.7120
C -0.0625 -1.2268 -1.3249
H -0.9751 2.3466 -1.8449
C 1.0971 2.3150 -1.4361
H 2.3729 1.3660 1.6638
C 1.3166 0.8337 -1.2930
O 2.2063 0.5811 -0.2036
H -3.6863 0.0402 2.2391
O -1.0631 -1.7874 -0.9113
H 1.9812 -1.8559 -1.4336
C -0.0635 2.9089 -1.7012
H -4.0843 -1.7008 2.1703
H 2.2410 -1.0808 1.9550
C 1.0588 -1.9691 -2.0024
H 0.7316 1.4339 1.0105
C -3.4349 -0.9190 1.7949
H 1.2303 -1.5801 -3.0056
O -2.1097 -1.3124 2.1674
C -1.1545 -0.4540 1.8060
H -0.6306 0.5403 -0.5976
C 1.6268 0.8229 1.0833
H 0.1526 -2.0198 2.5261
H 0.7858 -3.0167 -2.0605
N 0.0734 0.1315 -1.2006
C 1.3535 -0.4931 1.7477
H 1.9976 2.9025 -1.3084
O -1.3890 0.6316 1.3175
H -0.1225 3.9836 -1.7905
H 1.8722 0.4669 -2.1549

Harmonic vibrations (cm^-1): 23, 54, 61, 78, 92, 111, 125, 151, 167, 170, 179, 199, 233, 275, 286, 319, 371, 403, 447, 482, 523, 539, 565, 578, 602, 703, 722, 740, 765, 842, 874, 910, 926, 959, 965, 982, 1021, 1023, 1045, 1048, 1059, 1070, 1078, 1120, 1186, 1218, 1220, 1254, 1282, 1304, 1319, 1340, 1355, 1380, 1385, 1421, 1450, 1457, 1482, 1485, 1493, 1496, 1507, 1513, 1526, 1695, 1704, 1748, 1758, 3051, 3059, 3066, 3091, 3124, 3138, 3151, 3156, 3159, 3174, 3176, 3183, 3202, 3248, 3521
Zero-point energy: 648.2 kJ/mol
Entropy at 298.15 K (vibrations below 60 cm^-1 counted as 60): 538.3 J/(mol K)
Rotational constants (GHz): 0.803, 0.450, 0.429

## C=C[C@H](NC(C)=O)OC/C=C/CC(C)=O, C11H17NO3

32
C=C[C@H](NC(C)=O)OC/C=C/CC(C)=O C11H17NO3
H -3.3684 -0.2304 2.8246
H 2.3095 -1.5138 -0.6712
O 1.8651 0.2373 -1.7120
H 1.5551 0.7989 2.2192
N 0.4402 1.2116 -0.0329
H 0.2726 3.3977 -1.6307
O -1.7723 1.3444 -0.4315
H -3.9207 -1.5610 1.7609
H 1.9535 -1.6336 -2.4027
C 2.5261 0.6088 1.7844
H 2.0540 2.0654 -0.9950
H 0.1829 0.5435 0.6820
H -3.5782 0.0345 1.0824
C 1.7646 1.1015 -0.5768
H 0.1848 1.9963 -2.6956
H -0.5139 -1.0927 -1.8454
O -0.9256 -0.5305 2.1785
C -1.5957 -2.0309 0.4425
H -2.2655 -1.7923 -0.3850
C -0.3488 2.5535 -1.9267
C 2.7607 0.7102 0.4782
C -1.8449 -1.0322 1.5636
H -1.2935 2.9133 -2.3189
H 3.7505 0.5107 0.0856
H 0.5761 -2.2987 0.7407
C -3.2765 -0.6868 1.8441
C -0.6352 1.6582 -0.7500
H 3.3220 0.3296 2.4595
H -1.8942 -3.0128 0.8232
C 1.6553 -1.1558 -1.4708
C 0.2272 -1.4495 -1.1364
C -0.1670 -1.9943 0.0122

Harmonic vibrations (cm^-1): 52, 61, 70, 80, 86, 97, 111, 123, 146, 152, 176, 209, 222, 266, 283, 318, 364, 402, 446, 466, 477, 504, 533, 568, 581, 606, 616, 714, 775, 780, 844, 864, 871, 911, 963, 963, 981, 994, 1015, 1025, 1036, 1046, 1060, 1071, 1076, 1109, 1144, 1191, 1212, 1224, 1282, 1319, 1324, 1331, 1342, 1358, 1360, 1391, 1394, 1404, 1424, 1456, 1468, 1474, 1486, 1487, 1492, 1498, 1517, 1696, 1728, 1742, 1761, 3027, 3031, 3042, 3053, 3079, 3088, 3098, 3120, 3127, 3142, 3154, 3159, 3162, 3172, 3173, 3246, 3534
Zero-point energy: 705.9 kJ/mol
Entropy at 298.15 K (vibrations below 60 cm^-1 counted as 60): 548.2 J/(mol K)
Rotational constants (GHz): 0.768, 0.477, 0.426

## C=C[C@H](NC(C)=O)OC/C=C\CC(C)=O, C11H17NO3

32
C=C[C@H](NC(C)=O)OC/C=C\CC(C)=O C11H17NO3
H 2.4509 -1.8589 2.2039
C -0.8052 -0.8902 1.5465
C 1.9830 -0.0260 1.0360
H -0.7995 3.9507 1.2974
H 0.2034 -2.5285 2.6640
O -2.5688 2.0544 1.0661
C -1.3453 -1.6381 -2.4628
H -0.2177 1.4101 -0.9375
N -1.1011 1.2569 -0.4729
H 1.6318 -2.2475 -0.7966
H -2.5977 -0.0360 0.0033
H 1.2931 0.7916 1.2449
H 2.5638 -1.4622 -2.0975
H -2.4005 0.1773 -2.5441
C 1.6354 -1.2538 1.8277
C 0.3805 -1.6338 2.0825
C -1.8263 -0.5141 -1.9400
C 2.0104 -0.1957 -0.4765
C -0.8573 3.5383 0.2943
H -1.4335 4.2282 -0.3204
C -1.5938 2.2228 0.3533
H 2.9828 0.3201 1.3120
H -0.7756 -2.3317 -1.8631
O 1.7354 0.7384 -1.2020
H -0.7673 0.1631 1.8395
O -0.7743 -0.9974 0.1244
H 3.3306 -1.8820 -0.5363
C -1.6367 -0.0822 -0.5167
H 0.1402 3.4403 -0.1295
H -1.5190 -1.8805 -3.5007
H -1.7424 -1.3030 1.9246
C 2.4207 -1.5305 -1.0239

Harmonic vibrations (cm^-1): 36, 46, 60, 64, 76, 85, 86, 98, 124, 143, 153, 191, 222, 258, 302, 324, 342, 400, 449, 453, 500, 518, 541, 572, 595, 624, 659, 678, 687, 738, 799, 859, 938, 952, 958, 980, 993, 1009, 1012, 1015, 1021, 1033, 1051, 1060, 1082, 1127, 1133, 1159, 1214, 1248, 1271, 1281, 1286, 1308, 1317, 1355, 1375, 1392, 1408, 1416, 1441, 1456, 1462, 1470, 1481, 1482, 1498, 1521, 1560, 1696, 1698, 1746, 1759, 3025, 3038, 3045, 3048, 3054, 3069, 3098, 3118, 3134, 3156, 3160, 3163, 3166, 3177, 3189, 3257, 3566
Zero-point energy: 704.6 kJ/mol
Entropy at 298.15 K (vibrations below 60 cm^-1 counted as 60): 561.2 J/(mol K)
Rotational constants (GHz): 0.703, 0.477, 0.435